Acidities (calculated, isolated molecules, 298.15 K, machine-learned potential, ±0.6 kcal/mol)

**C=C(c1cc(C=O)cc(NOC#N)c1)C(F)(F)F**

{"ion_formed": "C=C(c1cc(C=O)cc([N-]OC#N)c1)C(F)(F)F", "atom": "N", "deprotonation_enthalpy_kcal_per_mol": 321.2}

**Oc1cc(-c2ccc(F)cc2)ccn1**

{"ion_formed": "[O-]c1cc(-c2ccc(F)cc2)ccn1", "atom": "O", "deprotonation_enthalpy_kcal_per_mol": 343.6}

**C#CCOC(=O)c1cccc(F)c1**

{"ion_formed": "[C-]#CCOC(=O)c1cccc(F)c1", "atom": "C", "deprotonation_enthalpy_kcal_per_mol": 367.9}